# Effects of one substituent, computed (gas phase, 298.15 K, ±2 kJ/mol)

## Addition of methanol to the carbonyl group with CO

| substituent | molecule | product | reaction enthalpy (kJ/mol) |
| --- | --- | --- | --- |
| methoxymethyl | COCC(CC=O)CCCO | COCC(CCCO)CC(O)OC | -49.2 |
| methoxy | COC(CC=O)CCCO | COC(O)CC(CCCO)OC | -48.2 |
| H | O=CCCCCCO | COC(O)CCCCCO | -45.3 |
| cyanomethyl | N#CCC(CC=O)CCCO | COC(O)CC(CC#N)CCCO | -40.3 |
| trimethylsilyl | C[Si](C)(C)C(CC=O)CCCO | COC(O)CC(CCCO)[Si](C)(C)C | -39.1 |
| fluoromethyl | O=CCC(CF)CCCO | COC(O)CC(CF)CCCO | -34.4 |

## Bond dissociation enthalpy

| substituent | molecule | product | bond dissociation enthalpy (kJ/mol) |
| --- | --- | --- | --- |
| hydroxymethyl | COC(C)CCCO | CO[CH]CCCO + [CH3] | 360.5 |
| mercapto | COC(C)CCS | CO[CH]CCS + [CH3] | 360.9 |
| H | CCC(C)OC | CC[CH]OC + [CH3] | 360.9 |
| cyclopropyl | COC(C)CCC1CC1 | CO[CH]CCC1CC1 + [CH3] | 361.2 |
| acetoxy | COC(C)CCOC(C)=O | CO[CH]CCOC(C)=O + [CH3] | 362.1 |
| nitro | COC(C)CC[N+](=O)[O-] | CO[CH]CC[N+](=O)[O-] + [CH3] | 362.7 |
| bromo | COC(C)CCBr | CO[CH]CCBr + [CH3] | 362.8 |
| methylsulfonyl | COC(C)CCS(C)(=O)=O | CO[CH]CCS(C)(=O)=O + [CH3] | 363.3 |

| substituent | molecule | product | bond dissociation enthalpy (kJ/mol) |
| --- | --- | --- | --- |
| isopropyl | CC(C)c1ccc2cc(F)oc2c1 | CC(C)c1c[c]c2cc(F)oc2c1 + [H] | 474.6 |
| methyl | Cc1ccc2cc(F)oc2c1 | Cc1c[c]c2cc(F)oc2c1 + [H] | 474.9 |
| ethyl | CCc1ccc2cc(F)oc2c1 | CCc1c[c]c2cc(F)oc2c1 + [H] | 475.0 |
| hydroxymethyl | OCc1ccc2cc(F)oc2c1 | OCc1c[c]c2cc(F)oc2c1 + [H] | 475.3 |
| methoxy | COc1ccc2cc(F)oc2c1 | COc1c[c]c2cc(F)oc2c1 + [H] | 475.5 |
| H | Fc1cc2ccccc2o1 | Fc1cc2[c]cccc2o1 + [H] | 475.6 |
| acetamido | CC(=O)Nc1ccc2cc(F)oc2c1 | CC(=O)Nc1c[c]c2cc(F)oc2c1 + [H] | 476.2 |
| formyl | O=Cc1ccc2cc(F)oc2c1 | O=Cc1c[c]c2cc(F)oc2c1 + [H] | 477.0 |